Conformers of C[C@@H]1CCC[C@H]2C[C@H]2C1, calculated (isolated molecules, atoms numbered as in the SMILES, hydrogens last, from a machine-learned potential, ±0.1 kcal/mol)

conformer,shape,energy above the lowest (kcal/mol)
1,differs in other angles,0.00
2,differs in other angles,2.31
3,differs in other angles,3.18
4,differs in other angles,4.45